## Calculated heats of reaction (isolated molecules, 298.15 K, from a machine-learned potential, ±0.02 eV)

reaction,heat of reaction (eV),Gibbs energy of reaction (eV),log10 K
C=CCN=CCC(C)=O + C (methane) ⇌ C=CCN=CCC + CC=O (acetaldehyde),0.357,0.284,-4.8
NNC1OCNC1C=O + C#N (hydrogen cyanide) ⇌ N#CC(O)C1NCOC1NN,-0.668,-0.132,2.2
CCC(=O)OC + ClCl (chlorine) ⇌ COC(=O)C(C)Cl + Cl (hydrogen chloride),-1.143,-1.110,18.8
C=C(C)CN=C=N + Cl (hydrogen chloride) ⇌ CC(CCl)CN=C=N,-0.597,-0.128,2.2
C(=CC1CC1)C1CC1 + Cl (hydrogen chloride) ⇌ ClC(CC1CC1)C1CC1,-0.666,-0.212,3.6
O=C(O)C1CCO1 + ClCl (chlorine) ⇌ O=C(O)C1(Cl)CCO1 + Cl (hydrogen chloride),-1.299,-1.275,21.5
CSc1ccc(CN)s1 + O[N+](=O)[O-] (nitric acid) ⇌ CSc1sc(CN)cc1[N+](=O)[O-] + O (water),-1.167,-1.081,18.3
C=CC(=C)CC(=O)O + O (water) ⇌ C=CC(CO)CC(=O)O,-0.233,0.256,-4.3
CCc1cnc(C)nc1 + ClCl (chlorine) ⇌ Cc1ncc(CCCl)cn1 + Cl (hydrogen chloride),-1.219,-1.202,20.3
CNCO + ClCl (chlorine) ⇌ OCNCCl + Cl (hydrogen chloride),-1.513,-1.480,25.0
CCNC(=O)CN(C)C + O (water) ⇌ CCN (ethylamine) + CN(C)CC(=O)O,0.385,0.344,-5.8
CC(C)(O)CC(=O)O + C (methane) ⇌ CC (ethane) + CC(O)CC(=O)O,0.276,0.214,-3.6